Calculated proton affinities of COc1ccc(C=CC=CC=O)cc1 (gas phase, 298.15 K, ±0.6 kcal/mol):

ion formed: atom; proton affinity (kcal/mol)
COc1ccc(C=CC=CC=[OH+])cc1: O; 220.2
C[OH+]c1ccc(C=CC=CC=O)cc1: O; 184.9